# Heats of reaction, computed (gas phase, 298.15 K, machine-learned potential, ±0.6 kcal/mol)

reaction: heat of reaction (kcal/mol)
C#CC(F)Cc1ccc(Cl)cc1 + chlorine (ClCl) → C#CC(F)(Cl)Cc1ccc(Cl)cc1 + hydrogen chloride (Cl): -28.6
C#CC(F)Cc1ccc(OC)cc1 + methane (C) → C#CC(C)F + COc1ccc(C)cc1: 2.8
C#CCC(C)F + hydrogen ([H][H]) → C=CCC(C)F: -40.1
C#CCC(F)C(C)(C)C + methane (C) → acetylene (C#C) + CCC(F)C(C)(C)C: 5.7
C#CCC(F)CC(=C)C + hydrogen chloride (Cl) → C#CCC(F)CC(C)(C)Cl: -17.2
C#CCC(F)CC(C)C + chlorine (ClCl) → C#CCC(F)(Cl)CC(C)C + hydrogen chloride (Cl): -30.6